**Calculated bond lengths and angles of CC(C)CC(=O)/C=C(/O)c1ccc(N)cc1 (gas phase, atoms numbered as in the SMILES, hydrogens last)**

bond	length (Å)
C1-C2	1.524
C2-C3	1.524
C2-C4	1.521
C4-C5	1.519
C5=O6	1.219
C5-C7	1.468
C7=C8	1.349
C8-O9	1.362
C8-C10	1.471
C10:C11	1.397
C11:C12	1.387
C12:C13	1.396
C13-N14	1.391
C13:C15	1.399
C15:C16	1.382
C16:C10	1.396

angle	value (degrees)
C1-C2-C3	110.6
C1-C2-C4	110.2
C3-C2-C4	110.9
C2-C4-C5	114.6
C4-C5-O6	121.1
C4-C5-C7	114.1
O6-C5-C7	124.7
C5-C7-C8	126.9
C7-C8-O9	116.4
C7-C8-C10	128.8
O9-C8-C10	114.8
C8-C10-C11	119.6
C8-C10-C16	121.9
C11-C10-C16	118.5